# Computed isomers (isolated molecules, 298.15 K)

## C8H9NOS2 (±2 kJ/mol)

isomer: relative enthalpy (kJ/mol)
O=C(NC(S)S)c1ccccc1: 0.0
CC(=O)NC(=S)Cc1cccs1: 23.5
O=CCSSCc1ccncc1: 66.6
C[S@](=O)CC(=S)c1ccncc1: 167.6

## C4H4BrCl (±0.7 kJ/mol)

Cl[C@H]1[C@H]2[C@H](Br)[C@@H]12: 0.0
Cl[C@H]1[C@H]2[C@@H](Br)[C@@H]12: 12.5

## C8H9FOS (±0.9 kJ/mol)

C#CC(=C)[C@H]1CS[C@H](F)[C@@H]1O: 0.0
C#CC(=C)[C@H]1CS[C@H](F)[C@H]1O: 1.1
C#CC(=C)[C@H]1CS[C@@H](F)[C@@H]1O: 6.6
C#CC(=C)[C@H]1CS[C@@H](F)[C@H]1O: 9.2

## C12H15FO (±3 kJ/mol)

F[C@@H]1CC[C@H](Oc2ccccc2)CC1: 0.0
CC(C)(C)[C@H]1O[C@@H]1c1ccc(F)cc1: 83.5

## C10H11FN4O3 (±3 kJ/mol)

CCOc1nc(C#N)c(C)c(N(O)C(N)=O)c1F: 0.0
O=C(Cc1c(F)ccn1CCCO)c1nnno1: 164.9

## C14H19BN2O2 (±3 kJ/mol)

COB(O)c1nncc2cc(C(C)(C)C)cc(C)c12: 0.0
OB(O)c1ccc(/N=N/[C@H]2C[C@H]3CCCC[C@H]32)cc1: 71.1